**Effects of one substituent (calculated, isolated molecules, 298.15 K, ±0.02 eV)**

Bond dissociation enthalpy:

substituent	molecule	product	bond dissociation enthalpy (eV)
dihydroxyboryl	OB(O)c1ccc(CCl)cc1	OB(O)c1[c]cc(CCl)cc1 + [H]	4.790
methyl	Cc1ccc(CCl)cc1	Cc1[c]cc(CCl)cc1 + [H]	4.888
aminomethyl	NCc1ccc(CCl)cc1	NCc1[c]cc(CCl)cc1 + [H]	4.888
H	ClCc1ccccc1	ClCc1c[c]ccc1 + [H]	4.894
allyl	C=CCc1ccc(CCl)cc1	C=CCc1[c]cc(CCl)cc1 + [H]	4.897
amino	Nc1ccc(CCl)cc1	Nc1[c]cc(CCl)cc1 + [H]	4.917
propynyl	CC#Cc1ccc(CCl)cc1	CC#Cc1[c]cc(CCl)cc1 + [H]	4.942
trifluoromethyl	FC(F)(F)c1ccc(CCl)cc1	FC(F)(F)c1[c]cc(CCl)cc1 + [H]	4.960
chloro	ClCc1ccc(Cl)cc1	ClCc1c[c]c(Cl)cc1 + [H]	4.972
cyano	N#Cc1ccc(CCl)cc1	N#Cc1[c]cc(CCl)cc1 + [H]	4.975

substituent	molecule	product	bond dissociation enthalpy (eV)
vinyl	C=CCOC(=O)OC	C=C[CH]OC(=O)OC + [H]	3.615
4-cyanophenyl	COC(=O)OCc1ccc(C#N)cc1	COC(=O)O[CH]c1ccc(C#N)cc1 + [H]	3.697
4-pyridyl	COC(=O)OCc1ccncc1	COC(=O)O[CH]c1ccncc1 + [H]	3.741
2-furyl	COC(=O)OCc1ccco1	COC(=O)O[CH]c1ccco1 + [H]	3.745
dimethylamino	COC(=O)OCN(C)C	COC(=O)O[CH]N(C)C + [H]	4.184
cyclopropyl	COC(=O)OCC1CC1	COC(=O)O[CH]C1CC1 + [H]	4.196
cyclobutyl	COC(=O)OCC1CCC1	COC(=O)O[CH]C1CCC1 + [H]	4.207
acetamido	COC(=O)OCNC(C)=O	COC(=O)O[CH]NC(C)=O + [H]	4.276
methylsulfinyl	COC(=O)OCS(C)=O	COC(=O)O[CH]S(C)=O + [H]	4.285
nitro	COC(=O)OC[N+](=O)[O-]	COC(=O)O[CH][N+](=O)[O-] + [H]	4.348
2-hydroxyethyl	COC(=O)OCCCO	COC(=O)O[CH]CCO + [H]	4.381
fluoro	COC(=O)OCF	COC(=O)O[CH]F + [H]	4.434

Proton affinity:

substituent	molecule	product	proton affinity (eV)
cyano	N#Cc1cccc(C(=O)NCC=O)c1	N#Cc1cccc(C(=[OH+])NCC=O)c1	8.988
trifluoromethyl	O=CCNC(=O)c1cccc(C(F)(F)F)c1	O=CCNC(=[OH+])c1cccc(C(F)(F)F)c1	9.103
methylsulfonyl	CS(=O)(=O)c1cccc(C(=O)NCC=O)c1	CS(=O)(=O)c1cccc(C(=[OH+])NCC=O)c1	9.125
chloro	O=CCNC(=O)c1cccc(Cl)c1	O=CCNC(=[OH+])c1cccc(Cl)c1	9.206
carboxy	O=CCNC(=O)c1cccc(C(=O)O)c1	O=CCNC(=[OH+])c1cccc(C(=O)O)c1	9.231
acetyl	CC(=O)c1cccc(C(=O)NCC=O)c1	CC(=O)c1cccc(C(=[OH+])NCC=O)c1	9.290
ethynyl	C#Cc1cccc(C(=O)NCC=O)c1	C#Cc1cccc(C(=[OH+])NCC=O)c1	9.291
H	O=CCNC(=O)c1ccccc1	O=CCNC(=[OH+])c1ccccc1	9.349
vinyl	C=Cc1cccc(C(=O)NCC=O)c1	C=Cc1cccc(C(=[OH+])NCC=O)c1	9.386
methylthio	CSc1cccc(C(=O)NCC=O)c1	CSc1cccc(C(=[OH+])NCC=O)c1	9.389
phenyl	O=CCNC(=O)c1cccc(-c2ccccc2)c1	O=CCNC(=[OH+])c1cccc(-c2ccccc2)c1	9.428
isopropyl	CC(C)c1cccc(C(=O)NCC=O)c1	CC(C)c1cccc(C(=[OH+])NCC=O)c1	9.448